# Calculated conformers of CC(C)(C)C/C=C/c1cccc(C#N)c1 (gas phase, atoms numbered as in the SMILES, hydrogens last, ±0.1 kcal/mol)

conformer,shape,relative energy (kcal/mol)
1,C1-C2-C5-C6 60°; C2-C5-C6-C7 114°; C6-C7-C8-C9 -169°,0.00
2,C1-C2-C5-C6 177°; C2-C5-C6-C7 112°; C6-C7-C8-C9 -12°,0.04
3,C1-C2-C5-C6 60°; C2-C5-C6-C7 114°; C6-C7-C8-C9 9°,0.05
4,C1-C2-C5-C6 -61°; C2-C5-C6-C7 -4°; C6-C7-C8-C9 -22°,3.97